Calculated conformers of CN(C)CC(=O)/C=C/C(=O)O (gas phase, atoms numbered as in the SMILES, hydrogens last, ±0.4 kJ/mol)

conformer  shape                                                                                          relative energy (kJ/mol)
1          C1-N2-C4-C5 69°; N2-C4-C5-O6 -135°; C4-C5-C7-C8 -177°; C7-C8-C9-O10 0°; C8-C9-O11-H22 -180°    0.00
2          C1-N2-C4-C5 70°; N2-C4-C5-O6 -135°; C4-C5-C7-C8 -178°; C7-C8-C9-O10 -179°; C8-C9-O11-H22 180°  1.12
3          C1-N2-C4-C5 64°; N2-C4-C5-O6 -126°; C4-C5-C7-C8 -1°; C7-C8-C9-O10 1°; C8-C9-O11-H22 180°       2.19
4          C1-N2-C4-C5 174°; N2-C4-C5-O6 123°; C4-C5-C7-C8 1°; C7-C8-C9-O10 178°; C8-C9-O11-H22 180°      2.75
5          C1-N2-C4-C5 65°; N2-C4-C5-O6 0°; C4-C5-C7-C8 -180°; C7-C8-C9-O10 0°; C8-C9-O11-H22 -180°       5.44